## Calculated geometry of CN(C)[C@@]1(Cl)C[C@H](C(=O)O[C@H](O[C@]23CCC[C@@H]2SCN3)C(N)=O)C1, C15H24ClN3O4S (isolated molecules, Å, at the energy minimum)

48
CN(C)[C@@]1(Cl)C[C@H](C(=O)O[C@H](O[C@]23CCC[C@@H]2SCN3)C(N)=O)C1 C15H24ClN3O4S
C 3.70 4.10 -1.57
N 3.76 2.65 -1.51
C 5.07 2.18 -1.96
C 3.34 2.10 -0.28
Cl 4.45 2.59 1.13
C 1.85 2.33 0.04
C 1.58 0.89 -0.46
C 0.64 0.10 0.39
O 0.95 -0.81 1.13
O -0.61 0.55 0.25
C -1.60 0.02 1.13
O -2.42 -0.89 0.49
C -1.99 -2.29 0.44
C -1.36 -2.51 -0.93
C -2.60 -2.42 -1.88
C -3.87 -2.58 -0.99
C -3.28 -3.08 0.31
S -4.04 -2.90 1.94
C -2.37 -2.73 2.71
N -1.39 -2.77 1.62
C -2.44 1.19 1.63
N -3.71 0.84 1.94
O -1.96 2.29 1.81
C 3.08 0.58 -0.32
H 3.89 4.41 -2.59
H 4.46 4.56 -0.92
H 2.72 4.46 -1.27
H 5.11 1.09 -1.94
H 5.22 2.51 -2.98
H 5.87 2.57 -1.33
H 1.68 2.43 1.11
H 1.35 3.13 -0.49
H 1.23 0.89 -1.49
H -1.08 -0.42 1.98
H -0.91 -3.50 -0.96
H -0.60 -1.78 -1.17
H -2.55 -3.20 -2.64
H -2.62 -1.46 -2.39
H -4.36 -1.62 -0.85
H -4.59 -3.27 -1.42
H -2.99 -4.13 0.19
H -2.20 -3.56 3.40
H -2.37 -1.80 3.27
H -0.51 -2.33 1.85
H -4.32 1.54 2.33
H -4.05 -0.08 1.72
H 3.55 0.02 -1.12
H 3.29 0.11 0.64

Rotational constants (GHz): 0.448, 0.094, 0.090